# Isomers (computed, gas phase, 298.15 K)

## C9H15NO (±0.9 kJ/mol)

isomer: ΔH relative to the lowest isomer listed (kJ/mol)
C=C[C@@H](N/C=C\OC)C1CC1: 0.0
C=C[C@@H](N/C=C/OC)C1CC1: 11.2

## C14H12N6O3S (±4 kJ/mol)

N#C[C@@H]1CCc2c(C(=O)Nc3nccnc3S(N)(=O)=O)cncc21: 0.0
CN(C)c1nc(C(=O)Nc2ccc(O)c3scnc23)nnc1C=O: 44.1
O=C(COCC/C(=N/O)c1nnns1)c1ccc2ncncc2c1: 271.6

## C8H12O4 (±0.9 kJ/mol)

O=C(O)[C@@H]1C[C@H](CO)CCC1=O: 0.0
O=C(O)[C@@H]1C[C@@H](CO)CCC1=O: 5.0

## C11H16O4S (±3 kJ/mol)

CS(=O)(=O)C[C@@H](O)[C@H](O)Cc1ccccc1: 0.0
CS(=O)(=O)[C@@H](O)[C@H](O)CCc1ccccc1: 6.6
COc1ccc([C@@H](CO)CS(C)(=O)=O)cc1: 56.8
COc1ccc([C@@H](O)[C@@H](O)C[S@](C)=O)cc1: 91.7

## C8H8N2O2 (±2 kJ/mol)

CC(=O)Nc1ccc(C=O)cn1: 0.0
CC(=O)Nc1ccc(C=O)nc1: 24.0

## C14H20N4OS (±1.3 kJ/mol)

c1c(O[C@@H]2CC[C@@H]3NCCC[C@H]3S2)nnc2c1CCN2: 0.0
c1c(O[C@@H]2CC[C@H]3NCCC[C@@H]3S2)nnc2c1CCN2: 10.0
c1c(O[C@@H]2CC[C@@H]3NCCC[C@@H]3S2)nnc2c1CCN2: 19.4
c1c(O[C@@H]2CC[C@H]3NCCC[C@H]3S2)nnc2c1CCN2: 33.0

## C7H11NO2 (±0.8 kJ/mol)

C=CC[C@@H]1CC[C@H]1[N+](=O)[O-]: 0.0
C=CC[C@@H]1CC[C@@H]1[N+](=O)[O-]: 4.3

## C6H8O2 (±1.5 kJ/mol)

CC#CCCC(=O)O: 0.0
C#CC[C@@H](C)C(=O)O: 12.4